Acidities, computed (gas phase, 298.15 K, ±0.5 kcal/mol)

OCC1COCC1Cl

ion formed,atom,deprotonation enthalpy (kcal/mol)
[O-]CC1COCC1Cl,O,362.9

OCC1NC2OCCCC2CO1

ion formed,atom,deprotonation enthalpy (kcal/mol)
OCC1[N-]C2OCCCC2CO1,N,365.6
[O-]CC1NC2OCCCC2CO1,O,370.8

OCC1NC2SCCC2S1

ion formed,atom,deprotonation enthalpy (kcal/mol)
OCC1[N-]C2SCCC2S1,N,356.8
[O-]CC1NC2SCCC2S1,O,362.2

OCC1OC(C(F)(F)F)Cc2onnc21

ion formed,atom,deprotonation enthalpy (kcal/mol)
[O-]CC1OC(C(F)(F)F)Cc2onnc21,O,354.6

OCC=Cc1nnns1

ion formed,atom,deprotonation enthalpy (kcal/mol)
[O-]CC=Cc1nnns1,O,347.2

OCCC(CNC1CCSc2ccccc21)Sc1nn[nH]n1

ion formed,atom,deprotonation enthalpy (kcal/mol)
OCCC(CNC1CCSc2ccccc21)Sc1nn[n-]n1,N,319.8
[O-]CCC(CNC1CCSc2ccccc21)Sc1nn[nH]n1,O,359.1
OCCC(C[N-]C1CCSc2ccccc21)Sc1nn[nH]n1,N,360.0